One bond to hydrogen stretched or pressed, calculated positions (Å) and forces (eV/Å, ±0.009). Atoms in the order of the SMILES, hydrogens last

molecule                  bond     relaxed length (Å)  length (Å)  force on H, away from its neighbour (eV/Å)  energy above the relaxed shape (eV)
O=CCOC(=O)/C=C/[C@H]1CO1  C10–H19  1.081               1.191       -2.737                                      0.165

**O=CCOC(=O)/C=C/[C@H]1CO1**

O1: at (1.885, -1.504, -2.294); force (0.003, -0.003, -0.003)
C2: at (2.919, -1.128, -1.811); force (-0.005, -0.005, 0.006)
C3: at (3.057, -0.626, -0.394); force (0.042, -0.009, 0.001)
O4: at (1.827, -0.640, 0.299); force (-0.002, 0.009, -0.006)
C5: at (0.979, 0.351, -0.062); force (-0.008, 0.027, -0.004)
O6: at (1.280, 1.227, -0.832); force (-0.009, -0.026, 0.022)
C7: at (-0.315, 0.202, 0.628); force (-0.011, 0.019, -0.011)
C8: at (-1.294, 1.078, 0.401); force (0.002, -0.025, 0.004)
C9: at (-2.627, 0.978, 1.024); force (-0.054, 0.034, 0.000)
C10: at (-3.535, -0.125, 0.679); force (-2.468, 0.397, 0.312)
O11: at (-2.834, -0.108, 1.921); force (-0.081, -0.036, -0.090)
H12: at (3.864, -1.133, -2.383); force (-0.004, 0.004, 0.001)
H13: at (3.489, 0.376, -0.421); force (-0.007, -0.006, 0.004)
H14: at (3.731, -1.288, 0.152); force (-0.015, 0.010, -0.012)
H15: at (-0.442, -0.628, 1.308); force (0.001, -0.006, 0.002)
H16: at (-1.120, 1.902, -0.281); force (0.007, 0.009, -0.007)
H17: at (-3.075, 1.912, 1.345); force (0.005, 0.004, -0.006)
H18: at (-3.188, -0.868, -0.028); force (-0.098, -0.019, 0.000)
H19: at (-4.712, 0.036, 0.760); force (2.702, -0.379, -0.212)